# Enthalpies of isomers, computed (gas phase, 298.15 K)

## C12H19N5O3 (±0.3 kcal/mol)

isomer: enthalpy above the lowest of these (kcal/mol)
- CC(=O)OCC[C@@H]1c2nncnc2[C@H](CN)C[C@H]1NO: 2.6
- CC(=O)OCC[C@@H]1c2nncnc2[C@@H](CN)C[C@H]1NO: 2.2
- CC(=O)OCC[C@@H]1c2nncnc2[C@H](CN)C[C@@H]1NO: 0.0

## C14H11N3 (±0.3 kcal/mol)

- N#Cc1ccc([C@@H]2N[C@@H]2c2ccncc2)cc1: 0.1
- N#Cc1ccc([C@@H]2N[C@H]2c2ccncc2)cc1: 0.0

## C6H11NO (±0.4 kcal/mol)

- C=CN1CC[C@@H](O)C1: 29.2
- CN1CC[C@@H](C=O)C1: 24.6
- C[C@@H]1CCN(C=O)C1: 3.6
- CC(=O)N1CCCC1: 0.0

## C7H9NO4 (±0.5 kcal/mol)

- C#CCCC(=O)C[C@@H](O)[N+](=O)[O-]: 108.9
- COCc1cc(CC(=O)O)on1: 41.5
- N#CCCOC(=O)OC[C@@H]1CO1: 40.2
- O=C(O)C/C=N\C(=O)C[C@@H]1CO1: 34.0
- CC(=O)[C@@](O)(C#N)CCC(=O)O: 2.0
- CC(=O)N[C@@H]1C[C@H](C=O)OC1=O: 0.0

## C9H11NOS (±0.2 kcal/mol)

- CS[C@@H]1N[C@@H]1Oc1ccccc1: 0.9
- CS[C@@H]1N[C@H]1Oc1ccccc1: 0.0

## C12H24N2O3 (±0.7 kcal/mol)

- CC[C@@H]1CCC[C@H]([N+](=O)[O-])[C@@H](CN)[C@@H](OC)C1: 62.8
- CCO[C@@H]1C[C@H]2NCN[C@@]2(OC)[C@H]1OC(C)C: 20.0
- CC(=O)[C@@H]1C[C@H](CCO)C[C@H](O)N1CCCN: 0.0

## C3H8N2OS (±0.3 kcal/mol)

- CSCN(C)N=O: 59.7
- C[S@@](=O)C/N=C\N: 27.9
- CNC(=S)NCO: 4.9
- NC(=S)NCCO: 3.7
- NCC(=O)NCS: 0.0

## C10H7F3O2 (±0.2 kcal/mol)

- O=C(O)/C=C\c1ccc(C(F)(F)F)cc1: 4.9
- O=C(O)/C=C/c1ccc(C(F)(F)F)cc1: 0.0